Calculated conformers (gas phase, atoms numbered as in the SMILES, hydrogens last, machine-learned potential, ±0.1 kcal/mol):

COC(=O)[C@@]1(S(N)(=O)=O)C[C@H](Oc2cnc[nH]2)C1

{"conformer": "1", "shape": "C1-O2-C3-O4 -3°; O2-C3-C5-S6 -120°; C3-C5-S6-N7 -66°; C5-S6-N7-H22 52°; C10-C11-O12-C13 -177°; hydrogen bond N7-H···O4 2.23 Å", "energy_above_the_lowest_kcal_per_mol": 0.00}
{"conformer": "2", "shape": "C1-O2-C3-O4 0°; O2-C3-C5-S6 160°; C3-C5-S6-N7 62°; C5-S6-N7-H22 146°; C10-C11-O12-C13 74°", "energy_above_the_lowest_kcal_per_mol": 0.58}
{"conformer": "3", "shape": "C1-O2-C3-O4 -3°; O2-C3-C5-S6 -45°; C3-C5-S6-N7 75°; C5-S6-N7-H22 -92°; C10-C11-O12-C13 -177°", "energy_above_the_lowest_kcal_per_mol": 1.27}

COC(=O)[C@]1(S)CC[C@H](CO[C@@]23CCCCC[C@H]2CC3)C1

{"conformer": "1", "shape": "C1-O2-C3-O4 3°; O2-C3-C5-S6 70°; C3-C5-S6-H25 -65°; C8-C9-C10-O11 -178°; C9-C10-O11-C12 167°", "energy_above_the_lowest_kcal_per_mol": 0.00}
{"conformer": "2", "shape": "C1-O2-C3-O4 -3°; O2-C3-C5-S6 -92°; C3-C5-S6-H25 -64°; C8-C9-C10-O11 -177°; C9-C10-O11-C12 164°", "energy_above_the_lowest_kcal_per_mol": 0.02}
{"conformer": "3", "shape": "C1-O2-C3-O4 -5°; O2-C3-C5-S6 -77°; C3-C5-S6-H25 -64°; C8-C9-C10-O11 -68°; C9-C10-O11-C12 147°", "energy_above_the_lowest_kcal_per_mol": 0.13}
{"conformer": "4", "shape": "C1-O2-C3-O4 3°; O2-C3-C5-S6 94°; C3-C5-S6-H25 62°; C8-C9-C10-O11 66°; C9-C10-O11-C12 172°", "energy_above_the_lowest_kcal_per_mol": 0.42}
{"conformer": "5", "shape": "C1-O2-C3-O4 3°; O2-C3-C5-S6 87°; C3-C5-S6-H25 63°; C8-C9-C10-O11 -180°; C9-C10-O11-C12 161°", "energy_above_the_lowest_kcal_per_mol": 0.81}

COC(=O)[C@]1(SC)C[C@](Cl)(OC(F)(F)F)C[C@H]1N(C)C

{"conformer": "1", "shape": "C1-O2-C3-O4 -2°; O2-C3-C5-S6 77°; C3-C5-S6-C7 55°; C8-C9-O11-C12 -158°; C9-O11-C12-F13 -164°", "energy_above_the_lowest_kcal_per_mol": 0.00}
{"conformer": "2", "shape": "C1-O2-C3-O4 0°; O2-C3-C5-S6 -178°; C3-C5-S6-C7 -64°; C8-C9-O11-C12 -161°; C9-O11-C12-F13 -42°", "energy_above_the_lowest_kcal_per_mol": 0.45}
{"conformer": "3", "shape": "C1-O2-C3-O4 0°; O2-C3-C5-S6 83°; C3-C5-S6-C7 -68°; C8-C9-O11-C12 -162°; C9-O11-C12-F13 -162°", "energy_above_the_lowest_kcal_per_mol": 0.49}
{"conformer": "4", "shape": "C1-O2-C3-O4 1°; O2-C3-C5-S6 13°; C3-C5-S6-C7 -75°; C8-C9-O11-C12 69°; C9-O11-C12-F13 90°", "energy_above_the_lowest_kcal_per_mol": 0.53}
{"conformer": "5", "shape": "C1-O2-C3-O4 -1°; O2-C3-C5-S6 -167°; C3-C5-S6-C7 -72°; C8-C9-O11-C12 169°; C9-O11-C12-F13 33°", "energy_above_the_lowest_kcal_per_mol": 1.24}

COC(=O)[C@]1(SC)C[C@](Cl)(OC(F)(F)F)C[C@@H]1N(C)C

{"conformer": "1", "shape": "C1-O2-C3-O4 4°; O2-C3-C5-S6 -26°; C3-C5-S6-C7 -178°; C8-C9-O11-C12 -158°; C9-O11-C12-F13 -46°", "energy_above_the_lowest_kcal_per_mol": 0.00}
{"conformer": "2", "shape": "C1-O2-C3-O4 4°; O2-C3-C5-S6 -27°; C3-C5-S6-C7 -178°; C8-C9-O11-C12 68°; C9-O11-C12-F13 89°", "energy_above_the_lowest_kcal_per_mol": 0.01}
{"conformer": "3", "shape": "C1-O2-C3-O4 -7°; O2-C3-C5-S6 168°; C3-C5-S6-C7 -60°; C8-C9-O11-C12 -96°; C9-O11-C12-F13 174°", "energy_above_the_lowest_kcal_per_mol": 1.11}
{"conformer": "4", "shape": "C1-O2-C3-O4 -1°; O2-C3-C5-S6 -24°; C3-C5-S6-C7 -59°; C8-C9-O11-C12 69°; C9-O11-C12-F13 88°", "energy_above_the_lowest_kcal_per_mol": 2.00}
{"conformer": "5", "shape": "C1-O2-C3-O4 5°; O2-C3-C5-S6 -48°; C3-C5-S6-C7 -64°; C8-C9-O11-C12 170°; C9-O11-C12-F13 151°", "energy_above_the_lowest_kcal_per_mol": 2.20}

COC(=O)[C@]1(SC)C[C@@](Cl)(OC(F)(F)F)C[C@H]1N(C)C

{"conformer": "1", "shape": "C1-O2-C3-O4 -1°; O2-C3-C5-S6 -90°; C3-C5-S6-C7 -62°; C8-C9-O11-C12 158°; C9-O11-C12-F13 167°", "energy_above_the_lowest_kcal_per_mol": 0.00}
{"conformer": "2", "shape": "C1-O2-C3-O4 -1°; O2-C3-C5-S6 77°; C3-C5-S6-C7 47°; C8-C9-O11-C12 158°; C9-O11-C12-F13 166°", "energy_above_the_lowest_kcal_per_mol": 0.31}
{"conformer": "3", "shape": "C1-O2-C3-O4 1°; O2-C3-C5-S6 82°; C3-C5-S6-C7 -68°; C8-C9-O11-C12 157°; C9-O11-C12-F13 46°", "energy_above_the_lowest_kcal_per_mol": 0.39}
{"conformer": "4", "shape": "C1-O2-C3-O4 -1°; O2-C3-C5-S6 79°; C3-C5-S6-C7 49°; C8-C9-O11-C12 -41°; C9-O11-C12-F13 -165°", "energy_above_the_lowest_kcal_per_mol": 0.56}
{"conformer": "5", "shape": "C1-O2-C3-O4 0°; O2-C3-C5-S6 -178°; C3-C5-S6-C7 -64°; C8-C9-O11-C12 -69°; C9-O11-C12-F13 -88°", "energy_above_the_lowest_kcal_per_mol": 0.95}

COC(=O)[C@]1(SC)S[C@@H]1NC(=O)c1ncco1

{"conformer": "1", "shape": "C1-O2-C3-O4 0°; O2-C3-C5-S6 49°; C3-C5-S6-C7 -82°; S8-C9-N10-C11 103°; C9-N10-C11-O12 2°; hydrogen bond N10-H···O4 2.00 Å", "energy_above_the_lowest_kcal_per_mol": 0.00}
{"conformer": "2", "shape": "C1-O2-C3-O4 3°; O2-C3-C5-S6 -154°; C3-C5-S6-C7 -73°; S8-C9-N10-C11 113°; C9-N10-C11-O12 5°", "energy_above_the_lowest_kcal_per_mol": 1.34}
{"conformer": "3", "shape": "C1-O2-C3-O4 1°; O2-C3-C5-S6 84°; C3-C5-S6-C7 67°; S8-C9-N10-C11 -169°; C9-N10-C11-O12 -12°", "energy_above_the_lowest_kcal_per_mol": 3.12}
{"conformer": "4", "shape": "C1-O2-C3-O4 -1°; O2-C3-C5-S6 -90°; C3-C5-S6-C7 -75°; S8-C9-N10-C11 -179°; C9-N10-C11-O12 -10°", "energy_above_the_lowest_kcal_per_mol": 3.57}